## Conformers (computed, gas phase, atoms numbered as in the SMILES, hydrogens last, machine-learned potential, ±0.1 kcal/mol)

### CC(C)(C)/C=C\CC(N)=O

conformer	shape	ΔE (kcal/mol)
1	C1-C2-C5-C6 -66°; C5-C6-C7-C8 -109°; C6-C7-C8-N9 21°; C7-C8-N9-H24 2°	0.00
2	C1-C2-C5-C6 -128°; C5-C6-C7-C8 -87°; C6-C7-C8-N9 8°; C7-C8-N9-H24 -4°	0.05
3	C1-C2-C5-C6 -6°; C5-C6-C7-C8 -90°; C6-C7-C8-N9 15°; C7-C8-N9-H24 -8°	0.07

### CC(=O)Nc1nc(C(C)=O)co1

conformer	shape	ΔE (kcal/mol)
1	C1-C2-N4-C5 0°; C2-N4-C5-N6 0°; N6-C7-C8-C9 0°	0.00
2	C1-C2-N4-C5 0°; C2-N4-C5-N6 -180°; N6-C7-C8-C9 0°	1.43
3	C1-C2-N4-C5 0°; C2-N4-C5-N6 0°; N6-C7-C8-C9 180°	2.35
4	C1-C2-N4-C5 178°; C2-N4-C5-N6 -165°; N6-C7-C8-C9 0°	2.46
5	C1-C2-N4-C5 178°; C2-N4-C5-N6 -1°; N6-C7-C8-C9 1°	3.80

### CS[SiH2]CCCl

conformer	shape	ΔE (kcal/mol)
1	C1-S2-Si3-C4 -62°; S2-Si3-C4-C5 -58°; Si3-C4-C5-Cl6 178°	0.00
2	C1-S2-Si3-C4 90°; S2-Si3-C4-C5 -48°; Si3-C4-C5-Cl6 -63°	0.19
3	C1-S2-Si3-C4 -178°; S2-Si3-C4-C5 -61°; Si3-C4-C5-Cl6 -178°	0.44
4	C1-S2-Si3-C4 65°; S2-Si3-C4-C5 -179°; Si3-C4-C5-Cl6 179°	0.76
5	C1-S2-Si3-C4 180°; S2-Si3-C4-C5 180°; Si3-C4-C5-Cl6 180°	1.00

### O=C[C@]1(S)CCC[C@H]1/C=C/O[C@H]1Cc2nc[nH]c2C[C@H](B(O)O)C1

conformer	shape	ΔE (kcal/mol)
1	O1-C2-C3-S4 124°; C2-C3-S4-H26 -73°; C7-C8-C9-C10 0°; C9-C10-O11-C12 161°; C10-O11-C12-C13 160°	0.00
2	O1-C2-C3-S4 126°; C2-C3-S4-H26 -75°; C7-C8-C9-C10 -1°; C9-C10-O11-C12 166°; C10-O11-C12-C13 163°	2.02
3	O1-C2-C3-S4 128°; C2-C3-S4-H26 63°; C7-C8-C9-C10 -128°; C9-C10-O11-C12 1°; C10-O11-C12-C13 155°	3.51
4	O1-C2-C3-S4 122°; C2-C3-S4-H26 -73°; C7-C8-C9-C10 -124°; C9-C10-O11-C12 156°; C10-O11-C12-C13 166°	3.68
5	O1-C2-C3-S4 23°; C2-C3-S4-H26 -33°; C7-C8-C9-C10 -124°; C9-C10-O11-C12 1°; C10-O11-C12-C13 162°	5.99

### O=C[C@]1(S)CCC[C@H]1/C=C/O[C@H]1Cc2nc[nH]c2C[C@@H](B(O)O)C1

conformer	shape	ΔE (kcal/mol)
1	O1-C2-C3-S4 -137°; C2-C3-S4-H26 67°; C7-C8-C9-C10 -138°; C9-C10-O11-C12 -1°; C10-O11-C12-C13 160°	0.00
2	O1-C2-C3-S4 -4°; C2-C3-S4-H26 5°; C7-C8-C9-C10 -122°; C9-C10-O11-C12 -132°; C10-O11-C12-C13 53°	2.86
3	O1-C2-C3-S4 -11°; C2-C3-S4-H26 24°; C7-C8-C9-C10 -119°; C9-C10-O11-C12 -131°; C10-O11-C12-C13 62°	2.99
4	O1-C2-C3-S4 -14°; C2-C3-S4-H26 30°; C7-C8-C9-C10 -125°; C9-C10-O11-C12 153°; C10-O11-C12-C13 51°	4.70
5	O1-C2-C3-S4 -9°; C2-C3-S4-H26 -171°; C7-C8-C9-C10 -139°; C9-C10-O11-C12 140°; C10-O11-C12-C13 164°	5.84

### O=C[C@]1(S)CCC[C@@H]1/C=C/O[C@H]1Cc2nc[nH]c2C[C@@H](B(O)O)C1

conformer	shape	ΔE (kcal/mol)
1	O1-C2-C3-S4 119°; C2-C3-S4-H26 70°; C7-C8-C9-C10 144°; C9-C10-O11-C12 -139°; C10-O11-C12-C13 -74°; hydrogen bond O22-H···O1 1.91 Å	0.00
2	O1-C2-C3-S4 118°; C2-C3-S4-H26 -72°; C7-C8-C9-C10 141°; C9-C10-O11-C12 2°; C10-O11-C12-C13 160°	1.55
3	O1-C2-C3-S4 126°; C2-C3-S4-H26 74°; C7-C8-C9-C10 -14°; C9-C10-O11-C12 151°; C10-O11-C12-C13 175°; hydrogen bond O22-H···O1 1.95 Å	3.85
4	O1-C2-C3-S4 113°; C2-C3-S4-H26 -66°; C7-C8-C9-C10 129°; C9-C10-O11-C12 157°; C10-O11-C12-C13 162°	6.18